Calculated conformers of COc1ccc([C@H]2CC[C@@H]([SiH3])C2=O)cc1 (gas phase, atoms numbered as in the SMILES, hydrogens last, ±0.4 kJ/mol)

conformer	shape	energy above the lowest (kJ/mol)
1	C1-O2-C3-C4 -180°; C5-C6-C7-C8 -62°	0.00
2	C1-O2-C3-C4 -2°; C5-C6-C7-C8 -69°	0.46
3	C1-O2-C3-C4 2°; C5-C6-C7-C8 -175°	1.54
4	C1-O2-C3-C4 -1°; C5-C6-C7-C8 1°	1.69
5	C1-O2-C3-C4 -178°; C5-C6-C7-C8 7°	1.85